Geometry (calculated, isolated molecules, Å, at the energy minimum):

CC#CC[C@@H](C=O)[Si](C)(C)C, C9H16OSi:

Rotational constants (GHz): 1.192, 0.651, 0.496

27
CC#CC[C@@H](C=O)[Si](C)(C)C C9H16OSi
C 2.935 2.593 1.077
C 1.888 1.623 1.386
C 1.020 0.821 1.631
C -0.025 -0.161 1.914
C -0.187 -1.211 0.805
C -1.229 -2.212 1.173
O -2.094 -2.028 2.001
Si -0.653 -0.451 -0.895
C 0.890 0.071 -1.801
C -1.785 0.995 -0.581
C -1.542 -1.744 -1.912
H 3.096 2.656 0.002
H 2.663 3.584 1.437
H 3.875 2.307 1.544
H 0.197 -0.666 2.857
H -0.977 0.347 2.065
H 0.751 -1.752 0.639
H -1.194 -3.164 0.613
H 0.630 0.498 -2.771
H 1.548 -0.781 -1.978
H 1.444 0.816 -1.232
H -2.153 1.399 -1.525
H -2.649 0.692 0.013
H -1.267 1.794 -0.051
H -2.480 -2.054 -1.451
H -1.776 -1.338 -2.898
H -0.929 -2.634 -2.062

CC#CC[C@@H](C=O)c1ccncc1, C11H11NO:

Rotational constants (GHz): 0.801, 0.701, 0.424

24
CC#CC[C@@H](C=O)c1ccncc1 C11H11NO
C -1.655 -3.024 1.783
C -0.586 -2.417 0.994
C 0.291 -1.919 0.333
C 1.341 -1.267 -0.446
C 1.518 0.198 -0.034
C 2.671 0.840 -0.775
O 3.317 0.288 -1.632
C 0.273 1.019 -0.261
C -0.150 1.329 -1.552
C -1.310 2.074 -1.721
N -2.060 2.521 -0.711
C -1.648 2.220 0.522
C -0.502 1.482 0.796
H -1.259 -3.474 2.691
H -2.393 -2.275 2.067
H -2.162 -3.799 1.211
H 2.291 -1.787 -0.317
H 1.107 -1.314 -1.510
H 1.762 0.247 1.032
H 2.887 1.884 -0.488
H 0.410 0.998 -2.417
H -1.655 2.325 -2.716
H -2.264 2.587 1.332
H -0.225 1.266 1.818